Torsional profiles (calculated, isolated molecules, the rest relaxed at each angle, atoms numbered as in the SMILES, hydrogens last, from a machine-learned potential, ±0.004 eV):

C=C(C(C)=O)[C@@H]1CO1:

{"c1_c2_c6_c7_angle_degrees": -150, "torsional_energy_ev": 0.128}
{"c1_c2_c6_c7_angle_degrees": -120, "torsional_energy_ev": 0.202}
{"c1_c2_c6_c7_angle_degrees": -90, "torsional_energy_ev": 0.305}
{"c1_c2_c6_c7_angle_degrees": -60, "torsional_energy_ev": 0.183}
{"c1_c2_c6_c7_angle_degrees": -30, "torsional_energy_ev": 0.129}
{"c1_c2_c6_c7_angle_degrees": 0, "torsional_energy_ev": 0.140}
{"c1_c2_c6_c7_angle_degrees": 30, "torsional_energy_ev": 0.075}
{"c1_c2_c6_c7_angle_degrees": 60, "torsional_energy_ev": 0.003}
{"c1_c2_c6_c7_angle_degrees": 90, "torsional_energy_ev": 0.024}
{"c1_c2_c6_c7_angle_degrees": 120, "torsional_energy_ev": 0.127}
{"c1_c2_c6_c7_angle_degrees": 150, "torsional_energy_ev": 0.198}
{"c1_c2_c6_c7_angle_degrees": 180, "torsional_energy_ev": 0.156}

O=C1C=CC(=O)C(c2ccc([N+](=O)[O-])cc2)=C1:

{"c10_c11_n12_o13_angle_degrees": -150, "torsional_energy_ev": 0.037}
{"c10_c11_n12_o13_angle_degrees": -120, "torsional_energy_ev": 0.152}
{"c10_c11_n12_o13_angle_degrees": -90, "torsional_energy_ev": 0.233}
{"c10_c11_n12_o13_angle_degrees": -60, "torsional_energy_ev": 0.152}
{"c10_c11_n12_o13_angle_degrees": -30, "torsional_energy_ev": 0.038}
{"c10_c11_n12_o13_angle_degrees": 0, "torsional_energy_ev": 0.000}
{"c10_c11_n12_o13_angle_degrees": 30, "torsional_energy_ev": 0.038}
{"c10_c11_n12_o13_angle_degrees": 60, "torsional_energy_ev": 0.152}
{"c10_c11_n12_o13_angle_degrees": 90, "torsional_energy_ev": 0.233}
{"c10_c11_n12_o13_angle_degrees": 120, "torsional_energy_ev": 0.152}
{"c10_c11_n12_o13_angle_degrees": 150, "torsional_energy_ev": 0.037}
{"c10_c11_n12_o13_angle_degrees": 180, "torsional_energy_ev": 0.000}

C[SiH2]C(N)=O:

{"c1_si2_c3_n4_angle_degrees": -150, "torsional_energy_ev": 0.004}
{"c1_si2_c3_n4_angle_degrees": -120, "torsional_energy_ev": 0.006}
{"c1_si2_c3_n4_angle_degrees": -90, "torsional_energy_ev": 0.042}
{"c1_si2_c3_n4_angle_degrees": -60, "torsional_energy_ev": 0.085}
{"c1_si2_c3_n4_angle_degrees": -30, "torsional_energy_ev": 0.066}
{"c1_si2_c3_n4_angle_degrees": 0, "torsional_energy_ev": 0.047}
{"c1_si2_c3_n4_angle_degrees": 30, "torsional_energy_ev": 0.066}
{"c1_si2_c3_n4_angle_degrees": 60, "torsional_energy_ev": 0.085}
{"c1_si2_c3_n4_angle_degrees": 90, "torsional_energy_ev": 0.042}
{"c1_si2_c3_n4_angle_degrees": 120, "torsional_energy_ev": 0.006}
{"c1_si2_c3_n4_angle_degrees": 150, "torsional_energy_ev": 0.004}
{"c1_si2_c3_n4_angle_degrees": 180, "torsional_energy_ev": 0.022}

S=C=NCC1CC1:

{"c2_n3_c4_c5_angle_degrees": -150, "torsional_energy_ev": 0.035}
{"c2_n3_c4_c5_angle_degrees": -120, "torsional_energy_ev": 0.029}
{"c2_n3_c4_c5_angle_degrees": -90, "torsional_energy_ev": 0.018}
{"c2_n3_c4_c5_angle_degrees": -60, "torsional_energy_ev": 0.006}
{"c2_n3_c4_c5_angle_degrees": -30, "torsional_energy_ev": 0.000}
{"c2_n3_c4_c5_angle_degrees": 0, "torsional_energy_ev": 0.002}
{"c2_n3_c4_c5_angle_degrees": 30, "torsional_energy_ev": 0.000}
{"c2_n3_c4_c5_angle_degrees": 60, "torsional_energy_ev": 0.006}
{"c2_n3_c4_c5_angle_degrees": 90, "torsional_energy_ev": 0.018}
{"c2_n3_c4_c5_angle_degrees": 120, "torsional_energy_ev": 0.029}
{"c2_n3_c4_c5_angle_degrees": 150, "torsional_energy_ev": 0.035}
{"c2_n3_c4_c5_angle_degrees": 180, "torsional_energy_ev": 0.036}

O=C1C[C@@H](OC(F)(F)F)CO1:

{"c3_c4_o5_c6_angle_degrees": -150, "torsional_energy_ev": 0.000}
{"c3_c4_o5_c6_angle_degrees": -120, "torsional_energy_ev": 0.019}
{"c3_c4_o5_c6_angle_degrees": -90, "torsional_energy_ev": 0.008}
{"c3_c4_o5_c6_angle_degrees": -60, "torsional_energy_ev": 0.053}
{"c3_c4_o5_c6_angle_degrees": -30, "torsional_energy_ev": 0.128}
{"c3_c4_o5_c6_angle_degrees": 0, "torsional_energy_ev": 0.184}
{"c3_c4_o5_c6_angle_degrees": 30, "torsional_energy_ev": 0.177}
{"c3_c4_o5_c6_angle_degrees": 60, "torsional_energy_ev": 0.157}
{"c3_c4_o5_c6_angle_degrees": 90, "torsional_energy_ev": 0.198}
{"c3_c4_o5_c6_angle_degrees": 120, "torsional_energy_ev": 0.202}
{"c3_c4_o5_c6_angle_degrees": 150, "torsional_energy_ev": 0.102}
{"c3_c4_o5_c6_angle_degrees": 180, "torsional_energy_ev": 0.043}